# Computed conformers of C=CCC/N=C/c1ccc(C)cc1 (isolated molecules, atoms numbered as in the SMILES, hydrogens last, ±0.4 kJ/mol)

| conformer | shape | relative energy (kJ/mol) |
| --- | --- | --- |
| 1 | C1-C2-C3-C4 -118°; C2-C3-C4-N5 -65°; C3-C4-N5-C6 122°; N5-C6-C7-C8 0° | 0.0 |
| 2 | C1-C2-C3-C4 -110°; C2-C3-C4-N5 71°; C3-C4-N5-C6 -111°; N5-C6-C7-C8 180° | 0.8 |
| 3 | C1-C2-C3-C4 -118°; C2-C3-C4-N5 -176°; C3-C4-N5-C6 -118°; N5-C6-C7-C8 -179° | 1.1 |
| 4 | C1-C2-C3-C4 117°; C2-C3-C4-N5 -179°; C3-C4-N5-C6 -122°; N5-C6-C7-C8 -1° | 1.7 |
| 5 | C1-C2-C3-C4 -122°; C2-C3-C4-N5 -63°; C3-C4-N5-C6 -124°; N5-C6-C7-C8 178° | 2.2 |